**Conformers (computed, gas phase, atoms numbered as in the SMILES, hydrogens last, machine-learned potential, ±0.4 kJ/mol)**

**O=[N+]([O-])c1ccc(/C=C\C=C/CO)cc1**

conformer: shape, relative energy (kJ/mol)
1: O1-N2-C4-C5 -1°; C6-C7-C8-C9 -142°; C8-C9-C10-C11 -174°; C10-C11-C12-O13 125°; C11-C12-O13-H24 -58°, 0.0
2: O1-N2-C4-C5 0°; C6-C7-C8-C9 -144°; C8-C9-C10-C11 -169°; C10-C11-C12-O13 -66°; C11-C12-O13-H24 -52°, 2.4
3: O1-N2-C4-C5 -178°; C6-C7-C8-C9 -40°; C8-C9-C10-C11 174°; C10-C11-C12-O13 -149°; C11-C12-O13-H24 -176°, 3.3
4: O1-N2-C4-C5 2°; C6-C7-C8-C9 -40°; C8-C9-C10-C11 173°; C10-C11-C12-O13 -2°; C11-C12-O13-H24 -177°, 5.4
5: O1-N2-C4-C5 0°; C6-C7-C8-C9 -44°; C8-C9-C10-C11 -56°; C10-C11-C12-O13 119°; C11-C12-O13-H24 -61°, 5.7

**O=[N+]([O-])c1ccc(/C=C/C=C/S)cc1**

1: O1-N2-C4-C5 0°; C6-C7-C8-C9 -179°; C8-C9-C10-C11 -180°; C10-C11-S12-H21 0°, 0.0
2: O1-N2-C4-C5 0°; C6-C7-C8-C9 -175°; C8-C9-C10-C11 -179°; C10-C11-S12-H21 -167°, 1.2
3: O1-N2-C4-C5 -180°; C6-C7-C8-C9 -14°; C8-C9-C10-C11 -30°; C10-C11-S12-H21 -4°, 13.5

**O=[N+]([O-])c1ccc(/C=C/C=C\S)cc1**

1: O1-N2-C4-C5 -180°; C6-C7-C8-C9 -7°; C8-C9-C10-C11 177°; C10-C11-S12-H21 169°, 0.0
2: O1-N2-C4-C5 -180°; C6-C7-C8-C9 -168°; C8-C9-C10-C11 -178°; C10-C11-S12-H21 3°, 3.5
3: O1-N2-C4-C5 1°; C6-C7-C8-C9 -164°; C8-C9-C10-C11 23°; C10-C11-S12-H21 169°, 11.0
4: O1-N2-C4-C5 180°; C6-C7-C8-C9 -17°; C8-C9-C10-C11 -39°; C10-C11-S12-H21 -9°, 14.7

**O=[N+]([O-])c1ccc(/C=C/C=C/[SiH3])cc1**

1: O1-N2-C4-C5 179°; C6-C7-C8-C9 -177°; C8-C9-C10-C11 180°, 0.0
2: O1-N2-C4-C5 -179°; C6-C7-C8-C9 168°; C8-C9-C10-C11 -29°, 13.2

**O=[N+]([O-])c1ccc(/C=C\C=C/c2cccs2)cc1**

1: O1-N2-C4-C5 180°; C6-C7-C8-C9 -145°; C8-C9-C10-C11 -166°; C10-C11-C12-C13 -171°, 0.0
2: O1-N2-C4-C5 -178°; C6-C7-C8-C9 147°; C8-C9-C10-C11 167°; C10-C11-C12-C13 -29°, 1.3
3: O1-N2-C4-C5 180°; C6-C7-C8-C9 -136°; C8-C9-C10-C11 175°; C10-C11-C12-C13 -38°, 7.7
4: O1-N2-C4-C5 -1°; C6-C7-C8-C9 -49°; C8-C9-C10-C11 -50°; C10-C11-C12-C13 142°, 12.7
5: O1-N2-C4-C5 179°; C6-C7-C8-C9 -51°; C8-C9-C10-C11 -51°; C10-C11-C12-C13 -43°, 13.4

**OB(O)/C=C/C=C/B(O)O**

1: H11-O1-B2-O3 178°; O1-B2-O3-H12 0°; O1-B2-C4-C5 -6°; C4-C5-C6-C7 180°; C6-C7-B8-O9 180°, 0.0
2: H11-O1-B2-O3 178°; O1-B2-O3-H12 0°; O1-B2-C4-C5 -6°; C4-C5-C6-C7 179°; C6-C7-B8-O9 -179°, 1.0
3: H11-O1-B2-O3 0°; O1-B2-O3-H12 0°; O1-B2-C4-C5 1°; C4-C5-C6-C7 -180°; C6-C7-B8-O9 -180°, 8.5

18
OB(O)/C=C/C=C/B(O)O conformer 1, 0.0 kJ/mol
O -1.6025 -2.0609 -2.7884
B -1.8449 -2.2651 -1.4574
O -2.6659 -3.2935 -1.1124
C -1.2403 -1.3981 -0.3134
C -0.3211 -0.4312 -0.4915
C 0.2446 0.3660 0.5814
C 1.1673 1.3297 0.4011
B 1.7458 2.1600 1.5825
O 2.6902 3.1373 1.4198
O 1.2988 1.9116 2.8438
H -1.0389 -1.3081 -2.9633
H -2.9867 -3.7658 -1.8836
H -1.5698 -1.5876 0.7036
H 0.0557 -0.2047 -1.4874
H -0.1130 0.1570 1.5844
H 1.5019 1.5134 -0.6178
H 2.9578 3.2586 0.5093
H 1.7210 2.4817 3.4892

18
OB(O)/C=C/C=C/B(O)O conformer 2, 1.0 kJ/mol
O 1.4808 -2.8397 2.0939
B 0.4757 -2.0074 2.5020
O -0.0055 -2.1622 3.7649
C -0.1554 -0.8902 1.6185
C 0.2849 -0.5369 0.3974
C -0.2996 0.5194 -0.4094
C 0.1515 0.8856 -1.6228
B -0.4642 2.0201 -2.4950
O 0.0943 2.2555 -3.7128
O -1.5266 2.7938 -2.1177
H 1.7559 -2.6977 1.1890
H 0.4413 -2.8717 4.2317
H -1.0035 -0.3428 2.0194
H 1.1381 -1.0408 -0.0518
H -1.1554 1.0197 0.0389
H 1.0088 0.3481 -2.0177
H -0.3498 2.9685 -4.1770
H -1.8713 2.5787 -1.2515

18
OB(O)/C=C/C=C/B(O)O conformer 3, 8.5 kJ/mol
O -2.2190 -1.1056 -2.5964
B -1.5170 -2.0433 -1.8875
O -1.6131 -3.3906 -2.1026
C -0.5545 -1.5582 -0.7719
C -0.3904 -0.2571 -0.4668
C 0.4978 0.2249 0.5741
C 0.6642 1.5254 0.8827
B 1.6264 1.9991 2.0073
O 1.8025 3.3172 2.3363
O 2.3360 1.0723 2.7092
H -2.7947 -1.4558 -3.2758
H -2.2190 -3.6528 -2.7959
H 0.0133 -2.2895 -0.2055
H -0.9479 0.4922 -1.0201
H 1.0549 -0.5227 1.1296
H 0.0910 2.2488 0.3070
H 1.2743 3.9121 1.8053
H 2.8950 1.4837 3.3711